Conformers, computed (gas phase, atoms numbered as in the SMILES, hydrogens last, machine-learned potential, ±0.1 kcal/mol)

C[P@](C/N=C\[C@H]1CCCCOC1)c1cc(F)ncc1[Si](C)(C)C

conformer	shape	ΔE (kcal/mol)
1	C1-P2-C3-N4 -49°; P2-C3-N4-C5 -128°; N4-C5-C6-C7 -54°; C1-P2-C13-C14 24°; C18-C19-Si20-C21 -115°	0.00
2	C1-P2-C3-N4 -34°; P2-C3-N4-C5 102°; N4-C5-C6-C7 85°; C1-P2-C13-C14 75°; C18-C19-Si20-C21 114°	1.40
3	C1-P2-C3-N4 72°; P2-C3-N4-C5 -113°; N4-C5-C6-C7 141°; C1-P2-C13-C14 18°; C18-C19-Si20-C21 6°	1.91
4	C1-P2-C3-N4 -170°; P2-C3-N4-C5 -93°; N4-C5-C6-C7 105°; C1-P2-C13-C14 60°; C18-C19-Si20-C21 -121°	1.94
5	C1-P2-C3-N4 69°; P2-C3-N4-C5 -173°; N4-C5-C6-C7 89°; C1-P2-C13-C14 15°; C18-C19-Si20-C21 125°	3.62

C(=C\[C@H]1Cc2ccncc2C1)/c1cncnc1

conformer	shape	ΔE (kcal/mol)
1	C1-C2-C3-C4 123°; C2-C1-C12-C13 -160°	0.00
2	C1-C2-C3-C4 124°; C2-C1-C12-C13 19°	0.46
3	C1-C2-C3-C4 -131°; C2-C1-C12-C13 -22°	0.93
4	C1-C2-C3-C4 -102°; C2-C1-C12-C13 -158°	0.96

CC(=O)CNC(=O)CCCO

conformer	shape	ΔE (kcal/mol)
1	C1-C2-C4-N5 -177°; C2-C4-N5-C6 -179°; C4-N5-C6-O7 -2°; N5-C6-C8-C9 -114°; C6-C8-C9-C10 -70°; hydrogen bond O11-H···O7 1.86 Å	0.00
2	C1-C2-C4-N5 -178°; C2-C4-N5-C6 -174°; C4-N5-C6-O7 -5°; N5-C6-C8-C9 -106°; C6-C8-C9-C10 -71°; hydrogen bond O11-H···O7 1.88 Å	0.05
3	C1-C2-C4-N5 -168°; C2-C4-N5-C6 82°; C4-N5-C6-O7 14°; N5-C6-C8-C9 -172°; C6-C8-C9-C10 80°; hydrogen bond O11-H···O7 2.04 Å	1.86
4	C1-C2-C4-N5 -180°; C2-C4-N5-C6 178°; C4-N5-C6-O7 1°; N5-C6-C8-C9 -180°; C6-C8-C9-C10 179°	2.76
5	C1-C2-C4-N5 179°; C2-C4-N5-C6 170°; C4-N5-C6-O7 5°; N5-C6-C8-C9 -155°; C6-C8-C9-C10 68°	3.05

COC(=O)N1CSCC[C@H]1OC

conformer	shape	ΔE (kcal/mol)
1	C1-O2-C3-O4 -1°; O2-C3-N5-C6 -10°; C9-C10-O11-C12 -170°	0.00
2	C1-O2-C3-O4 0°; O2-C3-N5-C6 173°; C9-C10-O11-C12 -171°	0.90
3	C1-O2-C3-O4 0°; O2-C3-N5-C6 -170°; C9-C10-O11-C12 -81°	1.18
4	C1-O2-C3-O4 2°; O2-C3-N5-C6 -8°; C9-C10-O11-C12 -175°	2.93

CO[C@H]1C[C@H](C(C)=O)[C@H](COc2nn[nH]n2)c2ncncc21

conformer	shape	ΔE (kcal/mol)
1	C1-O2-C3-C4 76°; C4-C5-C6-C7 96°; C5-C9-C10-O11 43°; C9-C10-O11-C12 -178°; C10-O11-C12-N13 -6°	0.00
2	C1-O2-C3-C4 77°; C4-C5-C6-C7 175°; C5-C9-C10-O11 -178°; C9-C10-O11-C12 -72°; C10-O11-C12-N13 -6°	0.27
3	C1-O2-C3-C4 76°; C4-C5-C6-C7 168°; C5-C9-C10-O11 -65°; C9-C10-O11-C12 178°; C10-O11-C12-N13 0°	0.60
4	C1-O2-C3-C4 77°; C4-C5-C6-C7 170°; C5-C9-C10-O11 -67°; C9-C10-O11-C12 -179°; C10-O11-C12-N13 179°	0.76